Geometry and vibrations (calculated, isolated molecules, Å, at the energy minimum)

NC[C@]1(C(=O)O)CC[C@@H](NCc2cn[nH]c2)CS1, C11H18N4O2S

36
C11H18N4O2S
H -0.851 3.332 -2.360
H -1.303 0.000 3.209
H -0.217 1.073 -4.892
C 0.608 1.312 -4.241
H 2.354 2.300 -1.669
H -2.102 -2.771 2.188
H -0.905 -4.663 2.610
H 1.541 -2.350 1.051
H 3.608 1.382 -3.686
C -0.472 -1.431 1.867
C -0.835 1.058 1.402
N -0.343 -3.856 2.383
C -1.316 -0.188 2.135
H -1.201 -2.343 3.648
C 0.942 -1.250 2.445
C 0.086 -0.219 -0.542
C -0.840 0.911 -0.112
H 0.476 -3.886 2.977
H -0.879 2.925 -0.231
H 0.177 1.312 1.726
H 1.106 -0.001 -0.219
O 1.927 -1.915 1.832
H 0.100 -0.335 -1.625
C -1.101 -2.630 2.595
C 0.570 1.865 -2.944
H -2.344 -0.418 1.844
O 1.147 -0.602 3.437
C 1.895 1.954 -2.578
H -1.478 1.897 1.680
N -0.399 2.171 -0.702
H -1.497 1.704 -2.465
N 1.853 1.076 -4.650
S -0.439 -1.829 0.092
C -0.623 2.287 -2.143
H -1.859 0.650 -0.443
N 2.613 1.476 -3.619

Frequencies (harmonic, cm-1): 21, 32, 46, 61, 71, 108, 140, 151, 163, 192, 217, 255, 260, 272, 286, 299, 331, 358, 396, 438, 445, 474, 517, 534, 548, 567, 630, 683, 685, 693, 696, 761, 769, 794, 824, 833, 842, 851, 871, 885, 934, 950, 968, 985, 1009, 1011, 1055, 1061, 1073, 1084, 1132, 1140, 1155, 1158, 1160, 1171, 1201, 1228, 1242, 1260, 1279, 1291, 1306, 1322, 1337, 1342, 1353, 1378, 1384, 1390, 1406, 1411, 1424, 1442, 1468, 1474, 1490, 1500, 1502, 1503, 1510, 1620, 1670, 1816, 2934, 2969, 3005, 3030, 3040, 3046, 3061, 3079, 3090, 3099, 3117, 3244, 3276, 3516, 3538, 3583, 3607, 3687
Zero-point energy: 792.6 kJ/mol
Entropy at 298.15 K (vibrations below 60 cm^-1 counted as 60): 564.0 J/(mol K)
Rotational constants (GHz): 0.749, 0.200, 0.189

CC[C@H](Oc1ccc(C)cc1OC)[N+](=O)[O-], C11H15NO4

31
C11H15NO4
C 0.917 0.305 -2.793
H 0.058 1.424 3.222
H 0.965 0.763 -3.772
H 1.105 -2.717 -1.298
H -1.108 0.202 1.382
O -1.519 2.978 -0.078
H 1.092 -1.405 -4.787
C 0.993 -1.647 -1.393
H 0.698 -2.837 -3.836
O -2.887 1.346 0.348
H 2.356 -2.254 -3.904
O 0.711 -1.334 1.007
C 0.641 0.524 -0.418
C 1.313 -1.939 -3.866
H 0.585 2.172 -1.746
O 0.485 1.327 0.699
H 0.828 -2.902 2.252
H 1.899 -3.025 0.838
H -2.406 0.946 3.530
C 0.787 -0.863 -0.266
C 0.909 -2.725 1.185
C -0.701 1.942 2.638
C 0.706 1.101 -1.669
C -0.752 1.228 1.309
N -1.807 1.912 0.434
H -2.791 2.510 2.821
H 0.148 -3.303 0.660
H -1.915 2.429 4.345
H -0.338 2.953 2.451
C -2.032 1.957 3.373
C 1.062 -1.069 -2.666

Frequencies (harmonic, cm-1): 30, 37, 40, 58, 63, 93, 100, 146, 177, 201, 208, 229, 259, 280, 308, 338, 352, 379, 413, 456, 534, 539, 555, 571, 611, 673, 720, 730, 750, 812, 823, 838, 862, 886, 940, 946, 965, 1028, 1064, 1065, 1079, 1111, 1143, 1155, 1183, 1187, 1193, 1223, 1247, 1286, 1296, 1308, 1337, 1342, 1342, 1395, 1418, 1422, 1431, 1447, 1486, 1490, 1496, 1506, 1507, 1510, 1514, 1517, 1552, 1619, 1641, 1658, 3028, 3040, 3048, 3064, 3098, 3105, 3105, 3121, 3131, 3131, 3133, 3161, 3190, 3202, 3212
Zero-point energy: 663.3 kJ/mol
Entropy at 298.15 K (vibrations below 60 cm^-1 counted as 60): 547.4 J/(mol K)
Rotational constants (GHz): 0.874, 0.352, 0.285

CCc1ncnn1C#Cc1ncc(C(F)(F)F)cn1, C11H8F3N5

27
C11H8F3N5
H 2.478 -1.061 0.390
N 0.436 -2.522 -1.305
N -0.492 1.507 0.896
H -0.610 3.060 2.242
C -0.919 2.710 1.265
C -0.881 1.096 -0.320
N 0.258 -3.137 -2.519
H 3.004 -1.732 1.932
F -3.287 4.709 1.691
C -0.428 -0.201 -0.719
H 0.917 -5.026 -3.098
C -0.039 -1.295 -1.038
C 2.722 -1.985 0.912
F -1.283 5.481 1.603
H 0.678 -2.473 1.409
C -1.717 3.494 0.442
C 1.139 -3.342 -0.460
H 3.578 -2.444 0.421
F -2.565 5.603 -0.129
C -2.214 4.830 0.900
N -1.641 1.768 -1.191
C -2.055 2.970 -0.797
H 1.773 -3.855 1.454
C 1.530 -2.942 0.916
H -2.669 3.526 -1.492
C 0.867 -4.282 -2.323
N 1.422 -4.458 -1.084

Frequencies (harmonic, cm-1): 8, 24, 26, 30, 59, 90, 109, 150, 163, 189, 214, 220, 245, 334, 377, 394, 401, 416, 431, 458, 513, 526, 553, 590, 625, 656, 662, 667, 703, 746, 781, 799, 816, 877, 912, 969, 976, 983, 1002, 1038, 1060, 1097, 1117, 1133, 1186, 1190, 1191, 1226, 1250, 1274, 1283, 1298, 1345, 1359, 1374, 1417, 1419, 1439, 1483, 1489, 1508, 1512, 1534, 1592, 1594, 1644, 2330, 3049, 3063, 3118, 3134, 3138, 3188, 3197, 3274
Zero-point energy: 491.9 kJ/mol
Entropy at 298.15 K (vibrations below 60 cm^-1 counted as 60): 553.9 J/(mol K)
Rotational constants (GHz): 1.189, 0.126, 0.117